Conformers, calculated (gas phase, atoms numbered as in the SMILES, hydrogens last, ±0.1 kcal/mol):

**CN(C)[C@@H](N[S@@](C)=O)C(=O)O**

conformer	shape	energy above the lowest (kcal/mol)
1	C1-N2-C4-N5 -47°; N2-C4-N5-S6 -93°; C4-N5-S6-C7 -173°; N2-C4-C9-O10 -150°; C4-C9-O11-H23 -9°; hydrogen bond N5-H···O10 2.13 Å; hydrogen bond O11-H···N2 1.97 Å	0.00
2	C1-N2-C4-N5 -54°; N2-C4-N5-S6 -136°; C4-N5-S6-C7 180°; N2-C4-C9-O10 -99°; C4-C9-O11-H23 -179°	2.23
3	C1-N2-C4-N5 168°; N2-C4-N5-S6 -129°; C4-N5-S6-C7 -177°; N2-C4-C9-O10 0°; C4-C9-O11-H23 2°; hydrogen bond O11-H···O8 1.78 Å	3.30
4	C1-N2-C4-N5 159°; N2-C4-N5-S6 -61°; C4-N5-S6-C7 -169°; N2-C4-C9-O10 18°; C4-C9-O11-H23 -177°	3.53
5	C1-N2-C4-N5 55°; N2-C4-N5-S6 -113°; C4-N5-S6-C7 -73°; N2-C4-C9-O10 150°; C4-C9-O11-H23 8°; hydrogen bond O11-H···N2 2.05 Å	3.75

**C=Cc1ccc(OC)nn1**

conformer	shape	energy above the lowest (kcal/mol)
1	C1-C2-C3-C4 2°; C5-C6-O7-C8 179°	0.00
2	C1-C2-C3-C4 -179°; C5-C6-O7-C8 180°	0.59
3	C1-C2-C3-C4 -1°; C5-C6-O7-C8 0°	5.37

**CCOc1nnc(CNc2ncc[nH]2)c2cncnc12**

conformer	shape	energy above the lowest (kcal/mol)
1	C1-C2-O3-C4 178°; C2-O3-C4-N5 0°; N6-C7-C8-N9 104°; C7-C8-N9-C10 -84°; C8-N9-C10-N11 -156°; hydrogen bond N14-H···N6 2.12 Å	0.00
2	C1-C2-O3-C4 -179°; C2-O3-C4-N5 1°; N6-C7-C8-N9 106°; C7-C8-N9-C10 -83°; C8-N9-C10-N11 -157°; hydrogen bond N14-H···N6 2.13 Å	0.01
3	C1-C2-O3-C4 -180°; C2-O3-C4-N5 0°; N6-C7-C8-N9 64°; C7-C8-N9-C10 71°; C8-N9-C10-N11 12°	0.10
4	C1-C2-O3-C4 -81°; C2-O3-C4-N5 -1°; N6-C7-C8-N9 105°; C7-C8-N9-C10 -83°; C8-N9-C10-N11 -156°; hydrogen bond N14-H···N6 2.12 Å	0.50
5	C1-C2-O3-C4 80°; C2-O3-C4-N5 1°; N6-C7-C8-N9 106°; C7-C8-N9-C10 -83°; C8-N9-C10-N11 -157°; hydrogen bond N14-H···N6 2.13 Å	0.56

**N=C([SiH3])CN**

conformer	shape	energy above the lowest (kcal/mol)
1	N1-C2-C4-N5 146°; C2-C4-N5-H12 162°	0.00
2	N1-C2-C4-N5 0°; C2-C4-N5-H12 -57°	0.56
3	N1-C2-C4-N5 8°; C2-C4-N5-H12 82°; hydrogen bond N1-H···N5 2.20 Å	0.90
4	N1-C2-C4-N5 13°; C2-C4-N5-H12 -144°	1.40
5	N1-C2-C4-N5 0°; C2-C4-N5-H12 -60°	1.52

**O/N=C(/[SiH3])Cc1ccccc1**

conformer	shape	energy above the lowest (kcal/mol)
1	H12-O1-N2-C3 179°; N2-C3-C5-C6 -173°; C3-C5-C6-C7 -92°	0.00
2	H12-O1-N2-C3 -178°; N2-C3-C5-C6 -106°; C3-C5-C6-C7 69°	0.37
3	H12-O1-N2-C3 -177°; N2-C3-C5-C6 -99°; C3-C5-C6-C7 70°	0.39
4	H12-O1-N2-C3 179°; N2-C3-C5-C6 117°; C3-C5-C6-C7 111°	0.40
5	H12-O1-N2-C3 177°; N2-C3-C5-C6 96°; C3-C5-C6-C7 100°	0.41

**CN1COCC[C@@H]1NC(=O)[C@@H]1CSC[C@@H]1[Si](C)(C)C**

conformer	shape	energy above the lowest (kcal/mol)
1	C6-C7-N8-C9 76°; C7-N8-C9-O10 -7°; N8-C9-C11-C12 37°; C14-C15-Si16-C17 64°; C1 on N2 axial; N8 on C7 axial	0.00
2	C6-C7-N8-C9 79°; C7-N8-C9-O10 0°; N8-C9-C11-C12 37°; C14-C15-Si16-C17 -52°	2.62
3	C6-C7-N8-C9 70°; C7-N8-C9-O10 -11°; N8-C9-C11-C12 -145°; C14-C15-Si16-C17 -78°; C1 on N2 axial; N8 on C7 axial	3.69
4	C6-C7-N8-C9 139°; C7-N8-C9-O10 1°; N8-C9-C11-C12 -130°; C14-C15-Si16-C17 -55°; C1 on N2 axial; N8 on C7 equatorial	5.10